Geometry and vibrations, computed (gas phase, Å, at the energy minimum)

**C=CO[C@@H]1C[C@@H](C(=O)OC)[C@H](C(C)(C)C)[C@@H]2CCN(C=C)[C@]12N, C18H30N2O3**

Frequencies (harmonic, cm-1): 36, 40, 63, 71, 77, 97, 105, 106, 113, 149, 159, 160, 184, 198, 220, 223, 229, 243, 246, 264, 270, 282, 292, 307, 317, 324, 340, 344, 372, 380, 387, 407, 425, 492, 509, 528, 530, 577, 598, 614, 650, 663, 697, 711, 754, 767, 783, 796, 802, 826, 852, 853, 879, 902, 913, 929, 946, 953, 962, 968, 973, 983, 993, 1010, 1016, 1038, 1047, 1048, 1070, 1078, 1086, 1101, 1117, 1131, 1156, 1178, 1185, 1195, 1210, 1213, 1219, 1229, 1246, 1260, 1265, 1276, 1282, 1294, 1310, 1317, 1320, 1336, 1340, 1349, 1355, 1368, 1378, 1387, 1389, 1399, 1402, 1403, 1408, 1420, 1436, 1441, 1471, 1478, 1482, 1484, 1495, 1496, 1498, 1506, 1507, 1517, 1522, 1530, 1534, 1661, 1677, 1698, 1784, 2984, 3015, 3019, 3026, 3034, 3038, 3040, 3042, 3050, 3060, 3082, 3089, 3096, 3103, 3107, 3118, 3119, 3134, 3136, 3138, 3141, 3142, 3154, 3174, 3174, 3176, 3265, 3274, 3496, 3582
Zero-point energy: 1225.5 kJ/mol
Entropy at 298.15 K (vibrations below 60 cm^-1 counted as 60): 675.8 J/(mol K)
Rotational constants (GHz): 0.396, 0.205, 0.173

53
C18H30N2O3
H 1.3568 0.4406 -0.8224
H 0.0207 -1.3927 -3.9477
C -0.1119 -1.1175 -0.4463
H 0.3358 1.2262 2.7164
H 1.7689 4.0164 -0.4464
H -2.3335 -0.9199 2.2105
H -2.0688 0.8447 -1.8402
C 1.3578 -0.0155 1.2832
H -1.8304 3.0684 -0.0871
H 0.2202 -3.6137 -2.8478
C -1.7584 -2.1576 -2.0607
H -3.2126 4.0229 1.4703
H -1.8560 -2.7188 -2.9904
H -0.5576 1.5407 -1.2656
H 3.5842 -3.6347 -0.9213
H 0.3146 -3.7249 -1.0870
H -0.1888 -1.9355 0.2782
H 4.5824 -2.6730 0.1794
C 0.1606 -0.8663 -3.0018
O 2.5368 -2.3541 0.3320
H 1.5834 -2.9084 -2.0118
C 2.4493 -1.3019 -0.5009
H -2.1737 -0.7161 -0.0425
N -1.3870 -0.5801 2.3277
H -2.4137 -1.2912 -2.1307
H -2.1162 -2.7939 -1.2484
H -3.0882 4.0379 3.3165
H -1.3138 -0.2148 3.2686
C -2.9122 3.5300 2.3822
H 3.5796 -4.0043 0.8256
C -2.2594 2.0637 -0.0412
C 0.2828 0.9873 1.6458
N -2.1237 1.5110 1.2959
H 1.7010 2.8755 2.4157
H 1.2171 -0.6125 -2.9204
H -0.4133 0.0564 -3.0515
H -2.0852 1.8554 3.3370
C 0.5115 -3.0784 -1.9430
H 2.3374 0.4312 1.4706
C 3.6475 -3.2187 0.0818
H 1.2593 -0.8915 1.9221
C 1.2517 -0.4395 -0.1884
C -1.4952 1.0904 -0.9496
O 3.2633 -1.0794 -1.3630
C -0.2899 -1.7716 -1.8520
C -1.2440 -0.1418 -0.0727
O 0.4564 2.1929 0.9084
H -3.3175 2.1347 -0.3039
C 1.4486 3.0012 1.3674
C -1.1230 0.4460 1.3429
H 2.7694 4.5728 1.0211
C -2.3550 2.3090 2.3898
C 2.0317 3.9127 0.5954

**C=CO[C@@H]1C[C@H](C(=O)OC)[C@@H](C(C)(C)C)[C@@H]2CCN(C=C)[C@]12N, C18H30N2O3**

Frequencies (harmonic, cm-1): 26, 43, 57, 71, 87, 91, 100, 108, 135, 151, 162, 168, 188, 206, 211, 226, 228, 240, 248, 266, 278, 279, 296, 304, 313, 341, 343, 357, 373, 389, 395, 416, 434, 464, 520, 538, 548, 573, 592, 622, 652, 658, 695, 708, 745, 769, 780, 798, 802, 829, 834, 846, 878, 889, 930, 951, 953, 963, 971, 979, 983, 990, 998, 1004, 1014, 1040, 1046, 1050, 1064, 1082, 1094, 1105, 1109, 1121, 1143, 1179, 1185, 1206, 1207, 1218, 1221, 1238, 1248, 1264, 1265, 1270, 1277, 1298, 1312, 1316, 1322, 1339, 1345, 1351, 1356, 1361, 1372, 1386, 1389, 1401, 1402, 1405, 1409, 1424, 1436, 1450, 1471, 1478, 1484, 1489, 1494, 1495, 1498, 1505, 1507, 1515, 1522, 1534, 1536, 1660, 1674, 1679, 1782, 3004, 3015, 3018, 3027, 3029, 3034, 3036, 3041, 3056, 3059, 3085, 3097, 3098, 3105, 3109, 3116, 3118, 3134, 3138, 3139, 3140, 3158, 3174, 3175, 3178, 3204, 3266, 3272, 3492, 3578
Zero-point energy: 1227.0 kJ/mol
Entropy at 298.15 K (vibrations below 60 cm^-1 counted as 60): 672.2 J/(mol K)
Rotational constants (GHz): 0.397, 0.213, 0.170

53
C18H30N2O3
H 3.5857 1.9514 1.7123
C 0.5712 1.9010 -1.1979
H -3.8061 -1.5496 -0.7876
H -0.0176 0.9644 1.1450
H -1.6791 0.2141 -5.8318
H -0.8622 2.2947 -2.7958
H 3.0466 1.7057 0.0594
C -1.3446 -0.7019 -1.0788
O -0.9990 -0.6700 3.0557
C -1.1748 0.6851 -5.0038
O -2.0086 0.5575 -1.0086
H -0.2224 2.3138 -0.5787
C -0.1428 -1.5217 2.4625
H 2.7053 0.9873 3.5410
C -1.2547 -0.9496 4.4339
H 2.6548 -1.6153 1.8072
C 0.0368 -0.4241 -1.6692
C -0.7290 -0.0709 -3.9879
H -0.3329 -0.8847 5.0084
H 0.7828 -1.9220 0.6371
C -3.3598 0.5306 -0.9231
C 0.0930 -1.1726 1.0135
H 3.9723 -0.4468 1.8367
C -4.1606 -0.5321 -0.8309
H -1.9615 -0.1950 4.7598
C 2.7089 1.7599 1.0931
N -0.0254 0.3707 -2.8943
H 0.1137 -2.3055 -2.4655
H 1.4355 2.5525 -1.1112
C 1.7882 0.6374 3.0647
H -3.7538 1.5367 -0.9402
H 1.0071 1.3756 3.2510
C 2.0383 0.4638 1.5607
H -1.0311 1.7542 -5.0363
N 0.6654 -1.7180 -1.8526
H -1.6725 -1.9463 4.5482
O 0.3358 -2.4707 3.0336
H -1.4518 -2.4281 0.2107
H 0.8111 2.2251 -3.3579
H -0.8900 -1.1423 -4.0162
H -1.9011 -1.3369 -1.7764
H -5.2246 -0.3637 -0.7932
C 0.7046 0.2261 0.7803
C 0.0994 1.7923 -2.6506
H 3.2199 -0.8781 0.3042
C 3.0215 -0.6917 1.3608
H 1.5663 -1.5893 -2.2971
C -1.2589 -1.3580 0.2975
H 2.0355 2.6127 1.1930
H 1.5156 -0.2919 3.5585
C 0.8854 0.4663 -0.7407
H 1.9191 0.2320 -1.0103
H -2.0551 -0.9342 0.9078